Reaction enthalpies from bond strengths (computed, isolated molecules, 298.15 K, bond dissociation enthalpies in kJ/mol, from a machine-learned potential, ±2 kJ/mol)

NCCC(=O)Cl + C (methane) → CCl (chloromethane) + NCCC=O
Broken: Cl-C in NCCC(=O)Cl 354.9, C-H in C (methane) 438.0
Formed: Cl-C in CCl (chloromethane) 349.7, C-H in NCCC=O 375.1
ΔH = 792.9 - 724.8 = 68.1 kJ/mol

CCCCCS(C)(=O)=O + BrBr (bromine) → Br (hydrogen bromide) + CCCC(Br)CS(C)(=O)=O
Broken: H-C in CCCCCS(C)(=O)=O 409.2, Br-Br in BrBr (bromine) 192.5
Formed: H-Br in Br (hydrogen bromide) 364.7, C-Br in CCCC(Br)CS(C)(=O)=O 285.4
ΔH = 601.7 - 650.1 = -48.4 kJ/mol

C=CCC1CN1 + ClCl (chlorine) → Cl (hydrogen chloride) + C=CCC1CN1Cl
Broken: H-N in C=CCC1CN1 396.2, Cl-Cl in ClCl (chlorine) 242.0
Formed: H-Cl in Cl (hydrogen chloride) 431.1, N-Cl in C=CCC1CN1Cl 238.1
ΔH = 638.2 - 669.2 = -31.0 kJ/mol

COOCC(=O)CO + Cl (hydrogen chloride) → COOCC(=O)C(O)Cl + [H][H] (hydrogen)
Broken: C-H in COOCC(=O)CO 335.7, Cl-H in Cl (hydrogen chloride) 431.1
Formed: C-Cl in COOCC(=O)C(O)Cl 278.4, H-H in [H][H] (hydrogen) 435.4
ΔH = 766.8 - 713.8 = 53.0 kJ/mol